**Reaction enthalpies from bond strengths, computed (isolated molecules, 298.15 K, bond dissociation enthalpies in kJ/mol, ±2 kJ/mol)**

COc1cncs1 + CCl (chloromethane) -> COC (dimethyl ether) + Clc1cncs1; broken O-C in COc1cncs1 429, C-Cl in CCl (chloromethane) 350; formed O-C in COC (dimethyl ether) 349, C-Cl in Clc1cncs1 408; ΔH 779 - 757 = 22 kJ/mol